**Enthalpies of homolysis (computed, gas phase, 298.15 K, ±0.5 kcal/mol)**

CC(C)C(C)(C)CC(C)(C)C:

| bond | radicals formed | enthalpy of homolysis (kcal/mol) |
| --- | --- | --- |
| C-C | methyl radical, [CH3] + C[CH]C(C)(C)CC(C)(C)C | 84.4 |
| C-C | isopropyl radical, C[CH]C + C[C](C)CC(C)(C)C | 75.7 |
| C-C | C[C](CC(C)(C)C)C(C)C + methyl radical, [CH3] | 78.6 |
| C-C | C[C](C)C(C)C + [CH2]C(C)(C)C | 78.5 |
| C-C | [CH2]C(C)(C)C(C)C + tert-butyl radical, C[C](C)C | 79.4 |
| C-C | C[C](C)CC(C)(C)C(C)C + methyl radical, [CH3] | 81.6 |
| C-H | [CH2]C(C)C(C)(C)CC(C)(C)C + hydrogen atom, [H] | 100.5 |
| C-H | C[C](C)C(C)(C)CC(C)(C)C + hydrogen atom, [H] | 94.4 |
| C-H | [CH2]C(C)(CC(C)(C)C)C(C)C + hydrogen atom, [H] | 100.3 |
| C-H | CC(C)C(C)(C)[CH]C(C)(C)C + hydrogen atom, [H] | 96.7 |
| C-H | [CH2]C(C)(C)CC(C)(C)C(C)C + hydrogen atom, [H] | 100.8 |

CSSCCC(C)=O:

| bond | radicals formed | enthalpy of homolysis (kcal/mol) |
| --- | --- | --- |
| C-S | methyl radical, [CH3] + CC(=O)CCS[S] | 59.4 |
| S-S | C[S] + CC(=O)CC[S] | 66.2 |
| C-S | CS[S] + [CH2]CC(C)=O | 60.5 |
| C-C | [CH2]SSC + [CH2]C(C)=O | 80.2 |
| C-C | [CH2]CSSC + acetyl radical, C[C]=O | 84.0 |
| C-C | CSSCC[C]=O + methyl radical, [CH3] | 85.9 |
| C-H | [CH2]SSCCC(C)=O + hydrogen atom, [H] | 96.4 |
| C-H | CSS[CH]CC(C)=O + hydrogen atom, [H] | 94.5 |
| C-H | CSSC[CH]C(C)=O + hydrogen atom, [H] | 91.2 |
| C-H | [CH2]C(=O)CCSSC + hydrogen atom, [H] | 96.7 |

N#CC1CCCC(CN)C1:

| bond | radicals formed | enthalpy of homolysis (kcal/mol) |
| --- | --- | --- |
| C-C | [C]#N + NCC1C[CH]CCC1 | 121.1 |
| C-C | N#CC1C[CH]CCC1 + [CH2]N | 82.1 |
| C-N | [CH2]C1CCCC(C#N)C1 + amino radical, [NH2] | 86.3 |
| C-H | N#C[C]1CCCC(CN)C1 + hydrogen atom, [H] | 90.6 |
| C-H | N#CC1[CH]CCC(CN)C1 + hydrogen atom, [H] | 100.5 |
| C-H | N#CC1C[CH]CC(CN)C1 + hydrogen atom, [H] | 99.5 |
| C-H | N#CC1CC[CH]C(CN)C1 + hydrogen atom, [H] | 99.4 |
| C-H | N#CC1CCC[C](CN)C1 + hydrogen atom, [H] | 97.9 |
| C-H | N#CC1CCCC([CH]N)C1 + hydrogen atom, [H] | 92.4 |
| N-H | N#CC1CCCC(C[NH])C1 + hydrogen atom, [H] | 99.8 |
| C-H | N#CC1[CH]C(CN)CCC1 + hydrogen atom, [H] | 100.5 |

CCC(=O)Nc1cccc(C(N)=O)c1:

| bond | radicals formed | enthalpy of homolysis (kcal/mol) |
| --- | --- | --- |
| C-C | methyl radical, [CH3] + [CH2]C(=O)Nc1cccc(C(N)=O)c1 | 86.0 |
| C-C | ethyl radical, [CH2]C + NC(=O)c1cccc(N[C]=O)c1 | 87.5 |
| C-N | CC[C]=O + [NH]c1cccc(C(N)=O)c1 | 83.9 |
| C-N | CCC([NH])=O + NC(=O)c1c[c]ccc1 | 110.6 |
| C-C | CCC(=O)Nc1c[c]ccc1 + N[C]=O | 101.2 |
| C-N | CCC(=O)Nc1cccc([C]=O)c1 + amino radical, [NH2] | 98.6 |
| C-H | [CH2]CC(=O)Nc1cccc(C(N)=O)c1 + hydrogen atom, [H] | 102.0 |
| C-H | C[CH]C(=O)Nc1cccc(C(N)=O)c1 + hydrogen atom, [H] | 92.8 |
| N-H | CCC(=O)[N]c1cccc(C(N)=O)c1 + hydrogen atom, [H] | 96.6 |
| C-H | CCC(=O)Nc1[c]ccc(C(N)=O)c1 + hydrogen atom, [H] | 113.2 |
| C-H | CCC(=O)Nc1c[c]cc(C(N)=O)c1 + hydrogen atom, [H] | 112.9 |
| C-H | CCC(=O)Nc1cc[c]c(C(N)=O)c1 + hydrogen atom, [H] | 111.7 |
| N-H | CCC(=O)Nc1cccc(C([NH])=O)c1 + hydrogen atom, [H] | 110.8 |
| C-H | CCC(=O)Nc1[c]c(C(N)=O)ccc1 + hydrogen atom, [H] | 110.2 |

CC(C)(C)c1coc(S)n1:

| bond | radicals formed | enthalpy of homolysis (kcal/mol) |
| --- | --- | --- |
| C-C | methyl radical, [CH3] + C[C](C)c1coc(S)n1 | 76.9 |
| C-C | tert-butyl radical, C[C](C)C + Sc1n[c]co1 | 109.2 |
| C-S | CC(C)(C)c1co[c]n1 + sulfanyl radical, [SH] | 93.4 |
| C-H | [CH2]C(C)(C)c1coc(S)n1 + hydrogen atom, [H] | 102.8 |
| C-H | CC(C)(C)c1[c]oc(S)n1 + hydrogen atom, [H] | 121.7 |
| S-H | CC(C)(C)c1coc([S])n1 + hydrogen atom, [H] | 79.4 |

CC(=O)Oc1cc(C(F)(F)F)[nH]n1:

| bond | radicals formed | enthalpy of homolysis (kcal/mol) |
| --- | --- | --- |
| C-C | methyl radical, [CH3] + O=[C]Oc1cc(C(F)(F)F)[nH]n1 | 95.1 |
| C-O | acetyl radical, C[C]=O + [O]c1cc(C(F)(F)F)[nH]n1 | 76.5 |
| C-O | CC([O])=O + FC(F)(F)c1c[c]n[nH]1 | 104.5 |
| C-C | CC(=O)Oc1c[c][nH]n1 + F[C](F)F | 114.2 |
| C-F | CC(=O)Oc1cc([C](F)F)[nH]n1 + fluorine atom, [F] | 119.5 |
| C-H | [CH2]C(=O)Oc1cc(C(F)(F)F)[nH]n1 + hydrogen atom, [H] | 98.4 |
| C-H | CC(=O)Oc1[c]c(C(F)(F)F)[nH]n1 + hydrogen atom, [H] | 121.9 |
| N-H | CC(=O)OC1=N[N]C(C(F)(F)F)=C1 + hydrogen atom, [H] | 103.3 |

CCN1CCC(C2CC2)CC1=O:

| bond | radicals formed | enthalpy of homolysis (kcal/mol) |
| --- | --- | --- |
| C-C | methyl radical, [CH3] + [CH2]N1CCC(C2CC2)CC1=O | 83.2 |
| C-N | ethyl radical, [CH2]C + O=C1CC(C2CC2)CC[N]1 | 92.6 |
| C-C | CCN1CC[CH]CC1=O + [CH]1CC1 | 98.4 |
| C-H | [CH2]CN1CCC(C2CC2)CC1=O + hydrogen atom, [H] | 102.1 |
| C-H | C[CH]N1CCC(C2CC2)CC1=O + hydrogen atom, [H] | 94.2 |
| C-H | CCN1[CH]CC(C2CC2)CC1=O + hydrogen atom, [H] | 90.3 |
| C-H | CCN1C[CH]C(C2CC2)CC1=O + hydrogen atom, [H] | 99.8 |
| C-H | CCN1CC[C](C2CC2)CC1=O + hydrogen atom, [H] | 96.7 |
| C-H | CCN1CCC([C]2CC2)CC1=O + hydrogen atom, [H] | 106.7 |
| C-H | CCN1CCC(C2[CH]C2)CC1=O + hydrogen atom, [H] | 108.9 |
| C-H | CCN1CCC(C2CC2)[CH]C1=O + hydrogen atom, [H] | 94.3 |

CSC1CCC(=O)C(c2ccccc2)C1:

| bond | radicals formed | enthalpy of homolysis (kcal/mol) |
| --- | --- | --- |
| C-S | methyl radical, [CH3] + O=C1CCC([S])CC1c1ccccc1 | 74.0 |
| C-S | C[S] + O=C1CC[CH]CC1c1ccccc1 | 72.5 |
| C-C | CSC1C[CH]C(=O)CC1 + phenyl radical, [c]1ccccc1 | 93.2 |
| C-H | [CH2]SC1CCC(=O)C(c2ccccc2)C1 + hydrogen atom, [H] | 93.6 |
| C-H | CS[C]1CCC(=O)C(c2ccccc2)C1 + hydrogen atom, [H] | 92.2 |
| C-H | CSC1[CH]CC(=O)C(c2ccccc2)C1 + hydrogen atom, [H] | 97.5 |
| C-H | CSC1C[CH]C(=O)C(c2ccccc2)C1 + hydrogen atom, [H] | 91.4 |
| C-H | CSC1CCC(=O)[C](c2ccccc2)C1 + hydrogen atom, [H] | 83.8 |
| C-H | CSC1CCC(=O)C(c2[c]cccc2)C1 + hydrogen atom, [H] | 112.5 |
| C-H | CSC1CCC(=O)C(c2c[c]ccc2)C1 + hydrogen atom, [H] | 112.6 |
| C-H | CSC1CCC(=O)C(c2cc[c]cc2)C1 + hydrogen atom, [H] | 112.8 |
| C-H | CSC1[CH]C(c2ccccc2)C(=O)CC1 + hydrogen atom, [H] | 97.3 |